Vibrations of NC(=O)[C@@H]1CCC[C@@H](CCO)C1, C9H17NO2, computed (gas phase, harmonic)

Frequencies (harmonic, cm-1): 30, 37, 65, 130, 146, 206, 236, 248, 275, 299, 319, 338, 384, 443, 444, 470, 524, 546, 563, 640, 719, 774, 802, 838, 868, 893, 915, 932, 946, 992, 1032, 1064, 1084, 1087, 1092, 1121, 1129, 1146, 1165, 1191, 1218, 1248, 1270, 1297, 1300, 1325, 1341, 1347, 1374, 1385, 1386, 1392, 1400, 1414, 1420, 1425, 1475, 1480, 1489, 1500, 1507, 1520, 1627, 1758, 2988, 3004, 3012, 3016, 3023, 3026, 3034, 3047, 3063, 3067, 3070, 3096, 3104, 3106, 3606, 3743, 3845
Zero-point energy: 681.2 kJ/mol
Entropy at 298.15 K (vibrations below 60 cm^-1 counted as 60): 462.8 J/(mol K)
Rotational constants (GHz): 1.355, 0.589, 0.517